# Computed conformers (isolated molecules, atoms numbered as in the SMILES, hydrogens last, from a machine-learned potential, ±0.004 eV)

## CS(=O)(=O)c1cccc(NCc2ccccc2)c1

conformer: shape | relative energy (eV)
1: C1-S2-C5-C6 100°; C8-C9-N10-C11 169°; C9-N10-C11-C12 75°; N10-C11-C12-C13 -146° | 0.000
2: C1-S2-C5-C6 98°; C8-C9-N10-C11 -164°; C9-N10-C11-C12 54°; N10-C11-C12-C13 37° | 0.006
3: C1-S2-C5-C6 84°; C8-C9-N10-C11 18°; C9-N10-C11-C12 -80°; N10-C11-C12-C13 155° | 0.027
4: C1-S2-C5-C6 -89°; C8-C9-N10-C11 -164°; C9-N10-C11-C12 173°; N10-C11-C12-C13 -106° | 0.036
5: C1-S2-C5-C6 -89°; C8-C9-N10-C11 -155°; C9-N10-C11-C12 61°; N10-C11-C12-C13 69° | 0.044

## CSCNc1cccc(C(C)=O)c1

1: C1-S2-C3-N4 59°; S2-C3-N4-C5 60°; C3-N4-C5-C6 20°; C8-C9-C10-C11 1° | 0.000
2: C1-S2-C3-N4 -68°; S2-C3-N4-C5 87°; C3-N4-C5-C6 -152°; C8-C9-C10-C11 -3° | 0.014
3: C1-S2-C3-N4 70°; S2-C3-N4-C5 177°; C3-N4-C5-C6 -165°; C8-C9-C10-C11 -1° | 0.021
4: C1-S2-C3-N4 -59°; S2-C3-N4-C5 -83°; C3-N4-C5-C6 16°; C8-C9-C10-C11 1° | 0.027
5: C1-S2-C3-N4 70°; S2-C3-N4-C5 175°; C3-N4-C5-C6 19°; C8-C9-C10-C11 2° | 0.036

## CSCNc1cccc(Cc2ccccc2)c1

1: C1-S2-C3-N4 -74°; S2-C3-N4-C5 78°; C3-N4-C5-C6 -149°; C8-C9-C10-C11 121°; C9-C10-C11-C12 109° | 0.000
2: C1-S2-C3-N4 -69°; S2-C3-N4-C5 82°; C3-N4-C5-C6 46°; C8-C9-C10-C11 -129°; C9-C10-C11-C12 -111° | 0.056
3: C1-S2-C3-N4 70°; S2-C3-N4-C5 176°; C3-N4-C5-C6 -163°; C8-C9-C10-C11 128°; C9-C10-C11-C12 118° | 0.066
4: C1-S2-C3-N4 -60°; S2-C3-N4-C5 -85°; C3-N4-C5-C6 -162°; C8-C9-C10-C11 128°; C9-C10-C11-C12 -61° | 0.068
5: C1-S2-C3-N4 -69°; S2-C3-N4-C5 -174°; C3-N4-C5-C6 -18°; C8-C9-C10-C11 125°; C9-C10-C11-C12 -67° | 0.079

## CSCNc1cccc(Cl)c1

1: C1-S2-C3-N4 -70°; S2-C3-N4-C5 -176°; C3-N4-C5-C6 165° | 0.000
2: C1-S2-C3-N4 -60°; S2-C3-N4-C5 -84°; C3-N4-C5-C6 17° | 0.009
3: C1-S2-C3-N4 178°; S2-C3-N4-C5 68°; C3-N4-C5-C6 -167° | 0.036
4: C1-S2-C3-N4 176°; S2-C3-N4-C5 69°; C3-N4-C5-C6 14° | 0.041

## CSCNc1cccc(N)c1

1: C1-S2-C3-N4 60°; S2-C3-N4-C5 62°; C3-N4-C5-C6 -165°; C8-C9-N10-H21 155° | 0.000
2: C1-S2-C3-N4 62°; S2-C3-N4-C5 63°; C3-N4-C5-C6 19°; C8-C9-N10-H21 154° | 0.017
3: C1-S2-C3-N4 -70°; S2-C3-N4-C5 -175°; C3-N4-C5-C6 163°; C8-C9-N10-H21 154° | 0.025
4: C1-S2-C3-N4 70°; S2-C3-N4-C5 174°; C3-N4-C5-C6 19°; C8-C9-N10-H21 156° | 0.026
5: C1-S2-C3-N4 59°; S2-C3-N4-C5 85°; C3-N4-C5-C6 -19°; C8-C9-N10-H21 26° | 0.044

## CSCNc1cccc(O)c1

1: C1-S2-C3-N4 63°; S2-C3-N4-C5 63°; C3-N4-C5-C6 -164°; C8-C9-O10-H21 2° | 0.000
2: C1-S2-C3-N4 60°; S2-C3-N4-C5 62°; C3-N4-C5-C6 -165°; C8-C9-O10-H21 178° | 0.004
3: C1-S2-C3-N4 70°; S2-C3-N4-C5 175°; C3-N4-C5-C6 -164°; C8-C9-O10-H21 0° | 0.009
4: C1-S2-C3-N4 -60°; S2-C3-N4-C5 -84°; C3-N4-C5-C6 -164°; C8-C9-O10-H21 -2° | 0.025
5: C1-S2-C3-N4 70°; S2-C3-N4-C5 175°; C3-N4-C5-C6 18°; C8-C9-O10-H21 -180° | 0.030